**Electron affinities of radicals (calculated, gas phase, 298.15 K, from a machine-learned potential, ±0.5 kcal/mol)**

| radical | anion | electron affinity (kcal/mol) |
| --- | --- | --- |
| CP(C)CNC(=O)[CH][Si](C)(C)C | CP(C)CNC(=O)[CH-][Si](C)(C)C | 46.8 |
| CP(C)C[N]C(=O)C[Si](C)(C)C | CP(C)C[N-]C(=O)C[Si](C)(C)C | 63.3 |